# Computed conformers (gas phase, atoms numbered as in the SMILES, hydrogens last, machine-learned potential, ±0.1 kcal/mol)

## OC[C@@H]1O[C@H]1c1ccc(C(F)(F)F)cc1

{"conformer": "1", "shape": "H16-O1-C2-C3 -51°; O1-C2-C3-O4 40°; O4-C5-C6-C7 -165°; C8-C9-C10-F11 -58°", "energy_above_the_lowest_kcal_per_mol": 0.00}
{"conformer": "2", "shape": "H16-O1-C2-C3 60°; O1-C2-C3-O4 -75°; O4-C5-C6-C7 -163°; C8-C9-C10-F11 61°", "energy_above_the_lowest_kcal_per_mol": 1.06}
{"conformer": "3", "shape": "H16-O1-C2-C3 171°; O1-C2-C3-O4 163°; O4-C5-C6-C7 -163°; C8-C9-C10-F11 120°", "energy_above_the_lowest_kcal_per_mol": 2.62}
{"conformer": "4", "shape": "H16-O1-C2-C3 76°; O1-C2-C3-O4 159°; O4-C5-C6-C7 -169°; C8-C9-C10-F11 63°", "energy_above_the_lowest_kcal_per_mol": 2.83}
{"conformer": "5", "shape": "H16-O1-C2-C3 179°; O1-C2-C3-O4 -87°; O4-C5-C6-C7 -164°; C8-C9-C10-F11 -60°", "energy_above_the_lowest_kcal_per_mol": 2.96}

## C#CCC(=O)O/N=C\c1ccc(F)cc1

{"conformer": "1", "shape": "C2-C3-C4-O5 -1°; C3-C4-O6-N7 0°; C4-O6-N7-C8 -179°; N7-C8-C9-C10 179°", "energy_above_the_lowest_kcal_per_mol": 0.00}
{"conformer": "2", "shape": "C2-C3-C4-O5 137°; C3-C4-O6-N7 -178°; C4-O6-N7-C8 -180°; N7-C8-C9-C10 14°", "energy_above_the_lowest_kcal_per_mol": 0.04}
{"conformer": "3", "shape": "C2-C3-C4-O5 108°; C3-C4-O6-N7 -5°; C4-O6-N7-C8 176°; N7-C8-C9-C10 180°", "energy_above_the_lowest_kcal_per_mol": 0.30}
{"conformer": "4", "shape": "C2-C3-C4-O5 -109°; C3-C4-O6-N7 8°; C4-O6-N7-C8 -172°; N7-C8-C9-C10 176°", "energy_above_the_lowest_kcal_per_mol": 0.31}

## CC(=O)[C@@]12CCN[C@H]1c1cn[nH]c1N2

{"conformer": "1", "shape": "C1-C2-C4-C5 -65°", "energy_above_the_lowest_kcal_per_mol": 0.00}
{"conformer": "2", "shape": "C1-C2-C4-C5 136°; hydrogen bond N7-H···O3 2.20 Å", "energy_above_the_lowest_kcal_per_mol": 1.74}
{"conformer": "3", "shape": "C1-C2-C4-C5 -165°", "energy_above_the_lowest_kcal_per_mol": 3.25}
{"conformer": "4", "shape": "C1-C2-C4-C5 80°", "energy_above_the_lowest_kcal_per_mol": 8.31}

## COCC/C=C/[N+](=O)[O-]

{"conformer": "1", "shape": "C1-O2-C3-C4 -178°; O2-C3-C4-C5 63°; C3-C4-C5-C6 123°; C5-C6-N7-O8 179°", "energy_above_the_lowest_kcal_per_mol": 0.00}
{"conformer": "2", "shape": "C1-O2-C3-C4 178°; O2-C3-C4-C5 -64°; C3-C4-C5-C6 118°; C5-C6-N7-O8 -2°", "energy_above_the_lowest_kcal_per_mol": 0.23}
{"conformer": "3", "shape": "C1-O2-C3-C4 -178°; O2-C3-C4-C5 -67°; C3-C4-C5-C6 9°; C5-C6-N7-O8 -1°", "energy_above_the_lowest_kcal_per_mol": 0.26}
{"conformer": "4", "shape": "C1-O2-C3-C4 180°; O2-C3-C4-C5 177°; C3-C4-C5-C6 119°; C5-C6-N7-O8 0°", "energy_above_the_lowest_kcal_per_mol": 0.53}
{"conformer": "5", "shape": "C1-O2-C3-C4 -180°; O2-C3-C4-C5 -180°; C3-C4-C5-C6 0°; C5-C6-N7-O8 -180°", "energy_above_the_lowest_kcal_per_mol": 0.78}